Calculated bond dissociation enthalpies (gas phase, 298.15 K, from a machine-learned potential, ±2 kJ/mol)

NCCC(=O)OCC(=O)O

bond: radicals formed | bond dissociation enthalpy (kJ/mol)
O-H: NCCC(=O)OCC([O])=O + hydrogen atom, [H] | 471
C-O: NCCC(=O)OC[C]=O + hydroxyl radical, [OH] | 464
C-O: NCC[C]=O + [O]CC(=O)O | 431
N-H: [NH]CCC(=O)OCC(=O)O + hydrogen atom, [H] | 430
C-C: [CH2]CN + O=[C]OCC(=O)O | 412
C-H: NC[CH]C(=O)OCC(=O)O + hydrogen atom, [H] | 404
C-H: NCCC(=O)O[CH]C(=O)O + hydrogen atom, [H] | 399
C-H: N[CH]CC(=O)OCC(=O)O + hydrogen atom, [H] | 392
C-C: [CH2]OC(=O)CCN + O=[C]O | 381
C-N: amino radical, [NH2] + [CH2]CC(=O)OCC(=O)O | 369
C-O: NCCC([O])=O + [CH2]C(=O)O | 355
C-C: [CH2]N + [CH2]C(=O)OCC(=O)O | 342

NCCC(=O)OCC(N)=O

N-H: [NH]C(=O)COC(=O)CCN + hydrogen atom, [H] | 482
C-N: NCCC(=O)OC[C]=O + amino radical, [NH2] | 430
N-H: [NH]CCC(=O)OCC(N)=O + hydrogen atom, [H] | 430
C-O: NCC[C]=O + NC(=O)C[O] | 423
C-C: [CH2]CN + NC(=O)CO[C]=O | 412
C-H: NC[CH]C(=O)OCC(N)=O + hydrogen atom, [H] | 407
C-H: NCCC(=O)O[CH]C(N)=O + hydrogen atom, [H] | 398
C-H: N[CH]CC(=O)OCC(N)=O + hydrogen atom, [H] | 393
C-N: amino radical, [NH2] + [CH2]CC(=O)OCC(N)=O | 374
C-C: [CH2]OC(=O)CCN + N[C]=O | 369
C-O: NCCC([O])=O + [CH2]C(N)=O | 368
C-C: [CH2]N + [CH2]C(=O)OCC(N)=O | 346

NCCC(=O)OCC1CC1

C-H: NCCC(=O)OCC1[CH]C1 + hydrogen atom, [H] | 458
C-H: NCCC(=O)OC[C]1CC1 + hydrogen atom, [H] | 449
N-H: [NH]CCC(=O)OCC1CC1 + hydrogen atom, [H] | 424
C-O: NCC[C]=O + [O]CC1CC1 | 420
C-C: [CH2]OC(=O)CCN + [CH]1CC1 | 414
C-H: NCCC(=O)O[CH]C1CC1 + hydrogen atom, [H] | 406
C-H: NC[CH]C(=O)OCC1CC1 + hydrogen atom, [H] | 402
C-C: [CH2]CN + O=[C]OCC1CC1 | 397
C-H: N[CH]CC(=O)OCC1CC1 + hydrogen atom, [H] | 390
C-O: NCCC([O])=O + [CH2]C1CC1 | 367
C-N: amino radical, [NH2] + [CH2]CC(=O)OCC1CC1 | 364
C-C: [CH2]N + [CH2]C(=O)OCC1CC1 | 336

NCCC(=O)OCC=O

N-H: [NH]CCC(=O)OCC=O + hydrogen atom, [H] | 423
C-O: NCC[C]=O + [O]CC=O | 421
C-C: [CH2]CN + O=[C]OCC=O | 407
C-H: NC[CH]C(=O)OCC=O + hydrogen atom, [H] | 399
C-H: N[CH]CC(=O)OCC=O + hydrogen atom, [H] | 387
C-H: NCCC(=O)O[CH]C=O + hydrogen atom, [H] | 378
C-H: NCCC(=O)OC[C]=O + hydrogen atom, [H] | 377
C-N: amino radical, [NH2] + [CH2]CC(=O)OCC=O | 364
C-C: [CH2]OC(=O)CCN + formyl radical, [CH]=O | 339
C-O: NCCC([O])=O + [CH2]C=O | 338
C-C: [CH2]N + [CH2]C(=O)OCC=O | 337

NCCC(=O)OCCO

O-H: NCCC(=O)OCC[O] + hydrogen atom, [H] | 447
N-H: [NH]CCC(=O)OCCO + hydrogen atom, [H] | 422
C-O: NCC[C]=O + [O]CCO | 420
C-H: NCCC(=O)O[CH]CO + hydrogen atom, [H] | 416
C-H: NC[CH]C(=O)OCCO + hydrogen atom, [H] | 404
C-O: [CH2]COC(=O)CCN + hydroxyl radical, [OH] | 400
C-C: [CH2]CN + O=[C]OCCO | 399
C-H: NCCC(=O)OC[CH]O + hydrogen atom, [H] | 385
C-H: N[CH]CC(=O)OCCO + hydrogen atom, [H] | 381
C-O: NCCC([O])=O + [CH2]CO | 381
C-N: amino radical, [NH2] + [CH2]CC(=O)OCCO | 369
C-C: [CH2]OC(=O)CCN + [CH2]O | 365
C-C: [CH2]N + [CH2]C(=O)OCCO | 336

NCCC(=O)OCCc1ccccc1

C-H: NCCC(=O)OCCc1[c]cccc1 + hydrogen atom, [H] | 472
C-H: NCCC(=O)OCCc1cc[c]cc1 + hydrogen atom, [H] | 472
C-H: NCCC(=O)OCCc1c[c]ccc1 + hydrogen atom, [H] | 471
C-C: [CH2]COC(=O)CCN + phenyl radical, [c]1ccccc1 | 436
N-H: [NH]CCC(=O)OCCc1ccccc1 + hydrogen atom, [H] | 423
C-O: NCC[C]=O + [O]CCc1ccccc1 | 423
C-H: NCCC(=O)O[CH]Cc1ccccc1 + hydrogen atom, [H] | 421
C-H: NC[CH]C(=O)OCCc1ccccc1 + hydrogen atom, [H] | 404
C-C: [CH2]CN + O=[C]OCCc1ccccc1 | 399
C-H: N[CH]CC(=O)OCCc1ccccc1 + hydrogen atom, [H] | 387
C-O: NCCC([O])=O + [CH2]Cc1ccccc1 | 382
C-H: NCCC(=O)OC[CH]c1ccccc1 + hydrogen atom, [H] | 376
C-N: amino radical, [NH2] + [CH2]CC(=O)OCCc1ccccc1 | 365
C-C: [CH2]N + [CH2]C(=O)OCCc1ccccc1 | 336
C-C: [CH2]OC(=O)CCN + benzyl radical, [CH2]c1ccccc1 | 327

NCCC(=O)OCCl

N-H: [NH]CCC(=O)OCCl + hydrogen atom, [H] | 422
C-H: NCCC(=O)O[CH]Cl + hydrogen atom, [H] | 413
C-O: NCC[C]=O + [O]CCl | 407
C-C: [CH2]CN + O=[C]OCCl | 403
C-H: NC[CH]C(=O)OCCl + hydrogen atom, [H] | 401
C-H: N[CH]CC(=O)OCCl + hydrogen atom, [H] | 387
C-N: amino radical, [NH2] + [CH2]CC(=O)OCCl | 364
C-O: NCCC([O])=O + [CH2]Cl | 364
C-Cl: [CH2]OC(=O)CCN + chlorine atom, [Cl] | 345
C-C: [CH2]N + [CH2]C(=O)OCCl | 336

NCCC(=O)OCN

N-H: [NH]COC(=O)CCN + hydrogen atom, [H] | 435
N-H: [NH]CCC(=O)OCN + hydrogen atom, [H] | 426
C-O: NCC[C]=O + NC[O] | 421
C-H: N[CH]OC(=O)CCN + hydrogen atom, [H] | 409
C-H: NC[CH]C(=O)OCN + hydrogen atom, [H] | 397
C-H: N[CH]CC(=O)OCN + hydrogen atom, [H] | 396
C-C: [CH2]CN + NCO[C]=O | 396
C-N: [CH2]OC(=O)CCN + amino radical, [NH2] | 382
C-O: NCCC([O])=O + [CH2]N | 370
C-N: amino radical, [NH2] + [CH2]CC(=O)OCN | 361
C-C: [CH2]N + [CH2]C(=O)OCN | 339